**Enthalpies of homolysis, calculated (isolated molecules, 298.15 K, from a machine-learned potential, ±1.9 kJ/mol)**

**C=CCOC=CSC**

bond  radicals formed                       enthalpy of homolysis (kJ/mol)
C-O   [CH2]C=C (allyl radical) + CSC=C[O]   167
C-S   C=CCOC=C[S] + [CH3] (methyl radical)  261
C-H   C=C[CH]OC=CSC + [H] (hydrogen atom)   345
C-S   [CH]=COCC=C + C[S]                    357
C-H   [CH2]SC=COCC=C + [H] (hydrogen atom)  393
C-C   [CH]=C (vinyl radical) + [CH2]OC=CSC  414
C-O   C=CC[O] + [CH]=CSC                    420
C-H   C=CCOC=[C]SC + [H] (hydrogen atom)    426
C-H   C=CCO[C]=CSC + [H] (hydrogen atom)    454
C-H   C=[C]COC=CSC + [H] (hydrogen atom)    457
C-H   [CH]=CCOC=CSC + [H] (hydrogen atom)   467

**CC(S)CC#N**

bond  radicals formed                      enthalpy of homolysis (kJ/mol)
C-S   C[CH]CC#N + [SH] (sulfanyl radical)  312
C-C   C[CH]S + [CH2]C#N                    322
C-C   [CH3] (methyl radical) + N#CC[CH]S   356
S-H   CC([S])CC#N + [H] (hydrogen atom)    370
C-H   CC(S)[CH]C#N + [H] (hydrogen atom)   388
C-H   C[C](S)CC#N + [H] (hydrogen atom)    392
C-H   [CH2]C(S)CC#N + [H] (hydrogen atom)  423
C-C   [CH2]C(C)S + [C]#N                   502

**O=[N+]([O-])c1csc(O)n1**

bond  radicals formed                                  enthalpy of homolysis (kJ/mol)
C-N   O=[N+][O-] + Oc1n[c]cs1                          299
O-H   [O]c1nc([N+](=O)[O-])cs1 + [H] (hydrogen atom)   351
C-O   O=[N+]([O-])c1cs[c]n1 + [OH] (hydroxyl radical)  481
C-H   O=[N+]([O-])c1[c]sc(O)n1 + [H] (hydrogen atom)   507